Distorted molecules, calculated positions (nm), relaxed positions (nm), forces (kJ/mol/nm, ±9) and work on the way back, half of force times distance (kJ/mol). Atoms in the order of the SMILES, hydrogens last

C#C/C=C\C(=C)CC(C)=O:

C1: at (-0.0636, -0.0905, -0.2758); relaxed (-0.0572, -0.0820, -0.2655); force (-6072, 3270, 11686); work (54.6)
C2: at (-0.1092, -0.0550, -0.1355); relaxed (-0.1256, -0.0636, -0.1675); force (5391, -3852, -13910); work (194.9)
C3: at (-0.2125, -0.0521, -0.0517); relaxed (-0.2157, -0.0471, -0.0587); force (5265, -232, -4864); work (8.0)
C4: at (-0.1858, 0.0082, 0.0511); relaxed (-0.1927, 0.0120, 0.0603); force (-3965, 3953, 9519); work (65.0)
C5: at (-0.0822, 0.0805, 0.1063); relaxed (-0.0718, 0.0757, 0.1109); force (4617, 327, 951); work (25.4)
C6: at (-0.0818, 0.1414, 0.2242); relaxed (-0.0764, 0.1346, 0.2314); force (-507, 2369, 4751); work (7.7)
C7: at (0.0575, 0.0782, 0.0398); relaxed (0.0554, 0.0748, 0.0316); force (-1097, 4100, -487); work (-3.8)
C8: at (0.1236, -0.0411, 0.0227); relaxed (0.1218, -0.0618, 0.0245); force (1039, -12337, 4452); work (130.8)
C9: at (0.2551, -0.0801, -0.0438); relaxed (0.2421, -0.0709, -0.0658); force (-7432, 16993, -1452); work (142.4)
O10: at (0.0841, -0.1531, 0.0960); relaxed (0.0826, -0.1558, 0.0895); force (703, 5163, -2999); work (2.2)
H11: at (0.0070, -0.1162, -0.3402); relaxed (0.0036, -0.0981, -0.3510); force (3014, -858, -2356); work (-0.2)
H12: at (-0.2977, -0.0867, -0.0543); relaxed (-0.3146, -0.0879, -0.0757); force (-7761, -3863, -1537); work (84.3)
H13: at (-0.2829, 0.0014, 0.1106); relaxed (-0.2764, 0.0139, 0.1291); force (1572, 814, 535); work (15.1)
H14: at (0.0091, 0.1824, 0.2980); relaxed (0.0104, 0.1833, 0.2735); force (-1790, -1137, -2875); work (33.5)
H15: at (-0.1750, 0.1686, 0.2871); relaxed (-0.1672, 0.1349, 0.2901); force (1054, -1007, -1420); work (18.9)
H16: at (0.1379, 0.1398, 0.0950); relaxed (0.1274, 0.1432, 0.0773); force (-1504, -127, -749); work (14.3)
H17: at (0.0349, 0.1185, -0.0613); relaxed (0.0394, 0.1102, -0.0703); force (795, 416, 400); work (-1.7)
H18: at (0.2785, -0.1618, -0.0617); relaxed (0.2810, -0.1722, -0.0652); force (3304, -13078, -1788); work (75.3)
H19: at (0.2016, -0.0342, -0.1647); relaxed (0.2144, -0.0418, -0.1671); force (2271, -1000, 2566); work (15.3)
H20: at (0.3225, -0.0056, -0.0074); relaxed (0.3192, -0.0015, -0.0319); force (1103, 87, -419); work (3.5)

Sum of the work: 885.7 kJ/mol. Energy above the relaxed shape: 956.9 kJ/mol

COc1ccc([C@@H](Cl)CO)cc1:

C1: at (-0.3153, -0.2656, -0.1055); relaxed (-0.3058, -0.2657, -0.0884); force (13281, 2187, 7451); work (126.7)
O2: at (-0.2858, -0.1266, -0.1003); relaxed (-0.2825, -0.1278, -0.1092); force (659, 1312, -1762); work (8.1)
C3: at (-0.1467, -0.0750, -0.0764); relaxed (-0.1609, -0.0797, -0.0724); force (-9210, -895, -2394); work (62.7)
C4: at (-0.0691, -0.1560, -0.0236); relaxed (-0.0603, -0.1563, -0.0148); force (8856, -799, 4403); work (58.5)
C5: at (0.0566, -0.0904, 0.0248); relaxed (0.0610, -0.0956, 0.0185); force (1052, -1292, 211); work (5.0)
C6: at (0.0861, 0.0446, 0.0096); relaxed (0.0829, 0.0394, -0.0043); force (-3124, -1021, -2964); work (28.3)
C7: at (0.2186, 0.1016, 0.0313); relaxed (0.2116, 0.1024, 0.0388); force (-3263, 2029, 3423); work (25.1)
Cl8: at (0.2924, 0.1875, -0.0895); relaxed (0.2909, 0.1898, -0.0984); force (1403, 1088, -3004); work (13.6)
C9: at (0.1901, 0.2074, 0.1407); relaxed (0.1930, 0.2016, 0.1524); force (4041, -6404, 6612); work (63.1)
O10: at (0.3165, 0.2514, 0.2016); relaxed (0.3145, 0.2557, 0.1983); force (-608, 1138, -2647); work (7.4)
C11: at (-0.0245, 0.1217, -0.0575); relaxed (-0.0195, 0.1149, -0.0626); force (4692, -655, 1776); work (9.4)
C12: at (-0.1323, 0.0580, -0.0930); relaxed (-0.1399, 0.0564, -0.0964); force (-1237, 354, -601); work (5.4)
H13: at (-0.4011, -0.2887, -0.1204); relaxed (-0.4063, -0.2848, -0.1245); force (-9931, -2018, -2216); work (26.4)
H14: at (-0.2338, -0.3308, -0.1441); relaxed (-0.2347, -0.3265, -0.1446); force (-813, 658, -514); work (1.9)
H15: at (-0.2907, -0.2940, 0.0294); relaxed (-0.2996, -0.2912, 0.0175); force (-1079, 20, -3300); work (24.5)
H16: at (-0.0638, -0.2541, 0.0059); relaxed (-0.0736, -0.2616, 0.0041); force (-1066, -2110, -32); work (13.2)
H17: at (0.1361, -0.1611, 0.0722); relaxed (0.1393, -0.1558, 0.0628); force (-1388, 1352, -861); work (5.4)
H18: at (0.2799, 0.0330, 0.0757); relaxed (0.2835, 0.0264, 0.0686); force (1745, -1703, 764); work (6.0)
H19: at (0.1315, 0.2820, 0.1232); relaxed (0.1231, 0.2796, 0.1209); force (-3366, 4261, -1762); work (11.1)
H20: at (0.1474, 0.1533, 0.2454); relaxed (0.1487, 0.1482, 0.2364); force (434, 944, -3042); work (11.6)
H21: at (0.3493, 0.3037, 0.1239); relaxed (0.3575, 0.2974, 0.1231); force (441, -399, 1353); work (2.5)
H22: at (-0.0117, 0.2202, -0.0929); relaxed (-0.0035, 0.2198, -0.0837); force (309, 1094, 182); work (1.9)
H23: at (-0.2068, 0.1131, -0.1368); relaxed (-0.2192, 0.1136, -0.1421); force (-1829, 857, -1076); work (14.4)

Sum of the work: 532.1 kJ/mol. Energy above the relaxed shape: 554.2 kJ/mol

CC(=O)CCC#CCF:

C1: at (0.0945, 0.2879, -0.1506); relaxed (0.0942, 0.2922, -0.1496); force (5852, 556, -1605); work (-0.5)
C2: at (0.0989, 0.2083, -0.0281); relaxed (0.1014, 0.2078, -0.0251); force (1479, 1376, -665); work (0.5)
O3: at (0.1522, 0.2588, 0.0679); relaxed (0.1622, 0.2436, 0.0733); force (-158, -602, 1223); work (7.1)
C4: at (0.0451, 0.0774, -0.0391); relaxed (0.0285, 0.0754, -0.0295); force (-6697, -742, 6106); work (85.6)
C5: at (0.0376, -0.0077, 0.1002); relaxed (0.0409, -0.0020, 0.1012); force (8465, 9446, 327); work (41.1)
C6: at (-0.0254, -0.1164, 0.0952); relaxed (-0.0304, -0.1293, 0.0941); force (-9372, -17240, -884); work (135.1)
C7: at (-0.0871, -0.2376, 0.0899); relaxed (-0.0905, -0.2333, 0.0836); force (4528, 8462, 655); work (8.4)
C8: at (-0.1560, -0.3639, 0.0762); relaxed (-0.1626, -0.3594, 0.0729); force (-1764, 770, 854); work (6.1)
F9: at (-0.2039, -0.3719, -0.0527); relaxed (-0.2220, -0.3718, -0.0518); force (-202, -488, -97); work (1.8)
H10: at (0.1582, 0.3799, -0.1270); relaxed (0.1487, 0.3848, -0.1348); force (-860, -1124, -506); work (3.3)
H11: at (0.1440, 0.2385, -0.2457); relaxed (0.1365, 0.2375, -0.2340); force (-1181, 642, 1859); work (15.0)
H12: at (0.0031, 0.3198, -0.1703); relaxed (-0.0098, 0.3137, -0.1743); force (-4094, 1176, -1179); work (25.2)
H13: at (-0.0836, 0.0848, -0.0509); relaxed (-0.0765, 0.0943, -0.0533); force (3118, 530, -5); work (13.6)
H14: at (0.0576, 0.0179, -0.1154); relaxed (0.0676, 0.0169, -0.1130); force (1630, -2690, -4061); work (4.6)
H15: at (0.0032, 0.0631, 0.1767); relaxed (0.0018, 0.0582, 0.1832); force (-58, -46, -151); work (-0.3)
H16: at (0.1538, -0.0254, 0.1347); relaxed (0.1461, -0.0193, 0.1235); force (-2322, 333, -737); work (14.1)
H17: at (-0.1005, -0.4489, 0.1026); relaxed (-0.0949, -0.4438, 0.0857); force (1407, -1023, -307); work (3.9)
H18: at (-0.2400, -0.3754, 0.1502); relaxed (-0.2415, -0.3653, 0.1477); force (229, 661, -826); work (4.2)

Sum of the work: 368.8 kJ/mol. Energy above the relaxed shape: 379.5 kJ/mol

C#CC[C@@H](O)/C=C\C(=O)C#CC:

C1: at (0.0268, -0.1085, 0.4210); relaxed (0.0268, -0.1085, 0.4210); force (-6, 17, 8); work (0.0)
C2: at (0.0494, -0.1772, 0.3246); relaxed (0.0494, -0.1772, 0.3246); force (17, -63, 87); work (0.0)
C3: at (0.0759, -0.2563, 0.2048); relaxed (0.0759, -0.2563, 0.2048); force (523, 652, -185); work (0.0)
C4: at (0.0822, -0.1648, 0.0792); relaxed (0.0759, -0.1710, 0.0785); force (-4112, -3966, -199); work (25.3)
O5: at (0.1048, -0.2588, -0.0282); relaxed (0.1048, -0.2588, -0.0282); force (261, 809, 453); work (0.0)
C6: at (-0.0573, -0.1020, 0.0597); relaxed (-0.0573, -0.1020, 0.0597); force (889, 352, -30); work (0.0)
C7: at (-0.0853, -0.0090, -0.0328); relaxed (-0.0853, -0.0090, -0.0328); force (-99, 4, 11); work (0.0)
C8: at (0.0124, 0.0424, -0.1307); relaxed (0.0124, 0.0424, -0.1307); force (-30, 74, 51); work (0.0)
O9: at (0.1170, -0.0144, -0.1585); relaxed (0.1170, -0.0144, -0.1585); force (33, -15, -17); work (0.0)
C10: at (-0.0230, 0.1677, -0.1942); relaxed (-0.0230, 0.1677, -0.1942); force (1, -24, 2); work (0.0)
C11: at (-0.0541, 0.2725, -0.2457); relaxed (-0.0541, 0.2725, -0.2457); force (-5, 19, -17); work (0.0)
C12: at (-0.0886, 0.3988, -0.3093); relaxed (-0.0886, 0.3988, -0.3093); force (-10, 16, 20); work (0.0)
H13: at (0.0077, -0.0490, 0.5069); relaxed (0.0077, -0.0490, 0.5069); force (-3, 1, -1); work (0.0)
H14: at (0.1727, -0.3057, 0.2128); relaxed (0.1727, -0.3057, 0.2128); force (-9, -44, 81); work (0.0)
H15: at (0.0005, -0.3345, 0.1939); relaxed (0.0005, -0.3345, 0.1939); force (0, 185, -238); work (0.0)
H16: at (0.1539, -0.0946, 0.0871); relaxed (0.1539, -0.0946, 0.0871); force (2436, 2233, 175); work (0.0)
H17: at (0.1229, -0.2015, -0.1037); relaxed (0.1229, -0.2015, -0.1037); force (27, -78, -145); work (0.0)
H18: at (-0.1368, -0.1303, 0.1277); relaxed (-0.1368, -0.1303, 0.1277); force (101, -120, 22); work (0.0)
H19: at (-0.1838, 0.0357, -0.0363); relaxed (-0.1838, 0.0357, -0.0363); force (-22, -38, -62); work (0.0)
H20: at (-0.0705, 0.3936, -0.4165); relaxed (-0.0705, 0.3936, -0.4165); force (-1, -7, -9); work (0.0)
H21: at (-0.0273, 0.4790, -0.2684); relaxed (-0.0273, 0.4790, -0.2684); force (-8, -5, -2); work (0.0)
H22: at (-0.1933, 0.4234, -0.2926); relaxed (-0.1933, 0.4234, -0.2926); force (19, -5, -3); work (0.0)

Sum of the work: 25.3 kJ/mol. Energy above the relaxed shape: 23.6 kJ/mol

CN[C@@H](C(=O)O)c1ccc(OC)cc1:

C1: at (-0.1338, -0.1805, -0.3258); relaxed (-0.1303, -0.1794, -0.3241); force (3315, 2421, 264); work (7.4)
N2: at (-0.1181, -0.1459, -0.1820); relaxed (-0.1194, -0.1453, -0.1824); force (-377, -267, -1119); work (0.4)
C3: at (-0.0850, -0.0079, -0.1656); relaxed (-0.0855, -0.0047, -0.1607); force (1150, 1228, 1633); work (5.7)
C4: at (-0.2075, 0.0788, -0.1705); relaxed (-0.2138, 0.0794, -0.1675); force (-1801, -889, 505); work (6.2)
O5: at (-0.2093, 0.1958, -0.1891); relaxed (-0.2143, 0.1969, -0.1902); force (377, 1027, -337); work (-0.2)
O6: at (-0.3228, 0.0104, -0.1441); relaxed (-0.3251, 0.0090, -0.1425); force (1218, -1447, 104); work (-0.3)
C7: at (-0.0174, 0.0167, -0.0268); relaxed (-0.0191, 0.0140, -0.0268); force (-1856, -478, -1806); work (2.2)
C8: at (0.1057, 0.0708, -0.0119); relaxed (0.1079, 0.0692, -0.0183); force (911, 618, -6075); work (19.9)
C9: at (0.1724, 0.0849, 0.0971); relaxed (0.1721, 0.0857, 0.1044); force (1508, 387, 6230); work (22.7)
C10: at (0.1035, 0.0469, 0.2192); relaxed (0.1074, 0.0461, 0.2210); force (1973, -118, 504); work (4.3)
O11: at (0.1588, 0.0555, 0.3460); relaxed (0.1599, 0.0572, 0.3457); force (990, 860, -1208); work (1.5)
C12: at (0.2910, 0.1205, 0.3505); relaxed (0.2890, 0.1139, 0.3559); force (-1149, -3597, 2046); work (18.5)
C13: at (-0.0181, -0.0145, 0.2160); relaxed (-0.0207, -0.0093, 0.2139); force (217, 1592, -3479); work (7.5)
C14: at (-0.0809, -0.0165, 0.0862); relaxed (-0.0830, -0.0248, 0.0916); force (-1597, -2057, 3636); work (20.0)
H15: at (-0.0348, -0.1560, -0.3870); relaxed (-0.0390, -0.1570, -0.3801); force (-1876, -337, 1083); work (7.8)
H16: at (-0.2142, -0.1261, -0.3681); relaxed (-0.2120, -0.1228, -0.3687); force (-732, 464, -343); work (0.1)
H17: at (-0.1487, -0.2808, -0.3310); relaxed (-0.1531, -0.2852, -0.3343); force (-611, -2768, -359); work (8.0)
H18: at (-0.0465, -0.2026, -0.1404); relaxed (-0.0504, -0.2035, -0.1372); force (182, -231, 121); work (-0.1)
H19: at (-0.0193, 0.0352, -0.2400); relaxed (-0.0191, 0.0346, -0.2385); force (414, -174, -417); work (-0.2)
H20: at (-0.2890, -0.0854, -0.1319); relaxed (-0.2946, -0.0835, -0.1346); force (-687, 1465, -231); work (3.6)
H21: at (0.1595, 0.1010, -0.1034); relaxed (0.1584, 0.1007, -0.1087); force (-379, -160, 246); work (-0.4)
H22: at (0.2738, 0.1253, 0.1025); relaxed (0.2708, 0.1291, 0.1071); force (-523, -112, -172); work (0.2)
H23: at (0.3095, 0.1196, 0.4583); relaxed (0.3128, 0.1150, 0.4617); force (310, -9, -267); work (0.1)
H24: at (0.2851, 0.2177, 0.3213); relaxed (0.2906, 0.2159, 0.3172); force (-38, 2539, -1284); work (0.2)
H25: at (0.3638, 0.0565, 0.3000); relaxed (0.3628, 0.0538, 0.3026); force (-38, 443, -71); work (-0.7)
H26: at (-0.0619, -0.0369, 0.3067); relaxed (-0.0695, -0.0385, 0.3057); force (-1116, -675, 1353); work (4.1)
H27: at (-0.1806, -0.0616, 0.0909); relaxed (-0.1827, -0.0666, 0.0880); force (217, 274, -556); work (-0.1)

Sum of the work: 138.5 kJ/mol. Energy above the relaxed shape: 136.3 kJ/mol